**Conformers of N#C[C@@H](CCc1ccccc1)c1cccs1 (computed, isolated molecules, atoms numbered as in the SMILES, hydrogens last, machine-learned potential, ±0.004 eV)**

| conformer | shape | energy above the lowest (eV) |
| --- | --- | --- |
| 1 | C2-C3-C4-C5 -57°; C3-C4-C5-C6 -58°; C4-C5-C6-C7 103°; C2-C3-C12-C13 -11° | 0.000 |
| 2 | C2-C3-C4-C5 -176°; C3-C4-C5-C6 59°; C4-C5-C6-C7 63°; C2-C3-C12-C13 113° | 0.021 |
| 3 | C2-C3-C4-C5 -58°; C3-C4-C5-C6 -58°; C4-C5-C6-C7 103°; C2-C3-C12-C13 121° | 0.023 |
| 4 | C2-C3-C4-C5 63°; C3-C4-C5-C6 -179°; C4-C5-C6-C7 87°; C2-C3-C12-C13 -5° | 0.030 |
| 5 | C2-C3-C4-C5 -173°; C3-C4-C5-C6 62°; C4-C5-C6-C7 65°; C2-C3-C12-C13 -67° | 0.048 |